Relaxed molecules, calculated positions (Å). Atoms in the order of the SMILES, hydrogens last

# N[C@H](CCl)C(=O)O

atom x y z
N1 -0.673 0.800 0.970
C2 -0.240 -0.332 0.161
C3 1.222 -0.718 0.293
Cl4 2.269 0.695 -0.021
C5 -0.593 -0.097 -1.315
O6 -0.159 -0.784 -2.197
O7 -1.455 0.898 -1.516
H8 -0.923 0.515 1.904
H9 0.075 1.480 1.041
H10 -0.830 -1.206 0.454
H11 1.448 -1.059 1.298
H12 1.478 -1.475 -0.439
H13 -1.619 1.281 -0.634

Double bond: C5=O6

Angles: N1–C2–C3 116°, N1–C2–C5 110°, C3–C2–C5 110°, C2–C3–Cl4 110°, C2–C5–O6 122°, C2–C5–O7 114°, O6–C5–O7 123°

C2 [C@H]: H10, C3, C5 anticlockwise seen from N1

# CCC/C([SiH3])=N/O

atom x y z
C1 -1.713 -0.382 2.157
C2 -0.999 -0.550 0.824
C3 -0.284 0.731 0.394
C4 0.500 0.533 -0.872
Si5 2.075 -0.506 -0.928
N6 0.027 1.089 -1.924
O7 0.833 0.784 -3.040
H8 -2.225 -1.297 2.449
H9 -2.454 0.416 2.103
H10 -1.005 -0.127 2.945
H11 -0.274 -1.365 0.897
H12 -1.709 -0.831 0.046
H13 0.393 1.048 1.191
H14 -1.012 1.529 0.237
H15 2.349 -0.925 0.461
H16 3.205 0.298 -1.423
H17 1.890 -1.703 -1.765
H18 0.401 1.257 -3.755

Double bond: C4=N6

Angles: C1–C2–C3 112°, C2–C3–C4 112°, C3–C4–Si5 122°, C3–C4–N6 116°, Si5–C4–N6 122°, C4–N6–O7 110°

C4=N6 Z: Si5 and O7 on the same side

# CC(=O)CC(=O)C(=O)CNC(C)=O

atom x y z
C1 1.590 2.418 0.146
C2 0.728 1.556 1.017
O3 -0.415 1.828 1.301
C4 1.387 0.284 1.571
C5 0.522 -0.913 1.289
O6 -0.418 -1.250 1.970
C7 0.899 -1.784 0.090
O8 2.057 -2.050 -0.123
C9 -0.246 -2.426 -0.675
N10 -1.377 -1.541 -0.828
C11 -1.151 -0.246 -1.148
C12 -2.332 0.677 -1.156
O13 -0.009 0.137 -1.384
H14 1.058 3.322 -0.133
H15 1.850 1.847 -0.745
H16 2.516 2.666 0.666
H17 1.453 0.409 2.652
H18 2.376 0.138 1.145
H19 0.156 -2.733 -1.639
H20 -0.569 -3.309 -0.127
H21 -2.263 -1.799 -0.434
H22 -2.251 1.320 -0.279
H23 -3.280 0.146 -1.135
H24 -2.280 1.303 -2.043

Double bonds: C2=O3, C5=O6, C7=O8, C11=O13

Angles: C1–C2–O3 123°, C1–C2–C4 116°, O3–C2–C4 120°, C2–C4–C5 110°, C4–C5–O6 124°, C4–C5–C7 117°, O6–C5–C7 118°, C5–C7–O8 120°, C5–C7–C9 117°, O8–C7–C9 123°, C7–C9–N10 113°, C9–N10–C11 119°, N10–C11–C12 117°, N10–C11–O13 120°, C12–C11–O13 123°

# COc1ccnc([N+](=O)[O-])n1

atom x y z
C1 -1.189 -2.284 -0.691
O2 -1.648 -1.175 0.095
C3 -0.795 -0.172 0.255
C4 -1.208 0.935 1.011
C5 -0.295 1.952 1.148
N6 0.936 1.908 0.596
C7 1.174 0.815 -0.075
N8 2.537 0.728 -0.704
O9 2.777 -0.272 -1.358
O10 3.294 1.660 -0.511
N11 0.408 -0.238 -0.296
H12 -2.019 -2.980 -0.704
H13 -0.312 -2.733 -0.234
H14 -0.940 -1.957 -1.696
H15 -2.192 0.971 1.451
H16 -0.530 2.843 1.712

Double bond: N8=O9
Aromatic bonds: C3:C4, C3:N11, C4:C5, C5:N6, N6:C7, C7:N11

Angles: C1–O2–C3 116°, O2–C3–C4 118°, O2–C3–N11 120°, C4–C3–N11 122°, C3–C4–C5 116°, C4–C5–N6 123°, C5–N6–C7 114°, N6–C7–N8 115°, N6–C7–N11 130°, N8–C7–N11 114°, C7–N8–O9 117°, C7–N8–O10 117°, O9–N8–O10 126°, C3–N11–C7 115°

# O=C(/C=C/[C@H](O)C1CCC1)B(O)O

atom x y z
O1 -0.907 2.926 -2.581
C2 -0.833 2.517 -1.421
C3 -0.947 1.078 -1.156
C4 -0.832 0.529 0.061
C5 -0.900 -0.944 0.313
O6 -1.818 -1.236 1.362
C7 0.445 -1.476 0.748
C8 0.616 -3.006 0.868
C9 2.033 -2.844 0.273
C10 1.594 -1.470 -0.282
B11 -0.610 3.675 -0.317
O12 -0.526 3.426 1.013
O13 -0.517 4.930 -0.804
H14 -1.122 0.461 -2.032
H15 -0.661 1.154 0.930
H16 -1.199 -1.459 -0.608
H17 -2.682 -0.906 1.108
H18 0.743 -0.981 1.673
H19 -0.051 -3.521 0.176
H20 0.517 -3.450 1.855
H21 2.781 -2.731 1.056
H22 2.374 -3.591 -0.439
H23 2.304 -0.648 -0.252
H24 1.202 -1.560 -1.297
H25 -0.398 4.233 1.518
H26 -0.606 4.890 -1.766

Double bonds: O1=C2, C3=C4

Angles: O1–C2–C3 119°, O1–C2–B11 114°, C3–C2–B11 126°, C2–C3–C4 124°, C3–C4–C5 124°, C4–C5–O6 111°, C4–C5–C7 111°, O6–C5–C7 107°, C5–C7–C8 118°, C5–C7–C10 118°, C8–C7–C10 88°, C7–C8–C9 88°, C8–C9–C10 88°, C7–C10–C9 88°, C2–B11–O12 123°, C2–B11–O13 115°, O12–B11–O13 121°

C5 [C@H]: H16, O6, C7 anticlockwise seen from C4
C3=C4 E: C2 and C5 on opposite sides

# CO/C=C/[C@H]1C[C@@H]1Oc1ccccc1

atom x y z
C1 -0.209 0.697 -4.420
O2 0.433 -0.435 -3.868
C3 0.880 -0.295 -2.599
C4 0.792 0.783 -1.812
C5 1.327 0.777 -0.438
C6 1.827 2.058 0.202
C7 0.559 1.444 0.669
O8 0.599 0.878 1.945
C9 -0.224 -0.195 2.155
C10 -0.222 -0.711 3.451
C11 -1.022 -1.800 3.758
C12 -1.829 -2.382 2.781
C13 -1.823 -1.861 1.497
C14 -1.023 -0.766 1.170
H15 -0.489 0.425 -5.432
H16 0.466 1.554 -4.443
H17 -1.101 0.955 -3.847
H18 1.356 -1.205 -2.260
H19 0.320 1.692 -2.159
H20 1.846 -0.122 -0.134
H21 2.674 1.980 0.867
H22 1.766 2.969 -0.377
H23 -0.383 1.921 0.421
H24 0.408 -0.246 4.195
H25 -1.016 -2.196 4.763
H26 -2.451 -3.231 3.023
H27 -2.442 -2.305 0.730
H28 -1.019 -0.382 0.161

Double bond: C3=C4
Aromatic bonds: C9:C10, C9:C14, C10:C11, C11:C12, C12:C13, C13:C14

Angles: C1–O2–C3 116°, O2–C3–C4 128°, C3–C4–C5 121°, C4–C5–C6 121°, C4–C5–C7 120°, C6–C5–C7 59°, C5–C6–C7 60°, C5–C7–C6 61°, C5–C7–O8 119°, C6–C7–O8 116°, C7–O8–C9 116°, O8–C9–C10 116°, O8–C9–C14 124°, C10–C9–C14 120°, C9–C10–C11 120°, C10–C11–C12 120°, C11–C12–C13 119°, C12–C13–C14 121°, C9–C14–C13 119°

C3=C4 E: O2 and C5 on opposite sides